**Deprotonation enthalpies, computed (gas phase, 298.15 K, ±2 kJ/mol)**

**CC(CCC=O)c1ccccc1**

ion formed: atom, deprotonation enthalpy (kJ/mol)
CC(C[CH-]C=O)c1ccccc1: C, 1506

**COC(=O)c1c[nH]c2cc(CN)ccc12**

COC(=O)c1c[n-]c2cc(CN)ccc12: N, 1406
COC(=O)c1c[nH]c2cc(C[NH-])ccc12: N, 1617

**CCCNC(=O)C(C)C(F)(F)F**

CCC[N-]C(=O)C(C)C(F)(F)F: N, 1467
CCCNC(=O)[C-](C)C(F)(F)F: C, 1500

**CP(C)c1c(N(N)CO)cc(F)c2nncnc12**

CP(C)c1c(N([NH-])CO)cc(F)c2nncnc12: N, 1456

**COC(O)Cc1ccc(F)cc1**

COC([O-])Cc1ccc(F)cc1: O, 1497

**CC(=O)NC1CCC(OC(F)(F)F)CC1**

CC(=O)[N-]C1CCC(OC(F)(F)F)CC1: N, 1470
[CH2-]C(=O)NC1CCC(OC(F)(F)F)CC1: C, 1552

**CC(C)CNc1cccc(F)c1**

CC(C)C[N-]c1cccc(F)c1: N, 1496

**COc1cccc(NC(=O)CS)c1**

COc1cccc(NC(=O)C[S-])c1: S, 1397
COc1cccc([N-]C(=O)CS)c1: N, 1427
COc1cccc(NC(=O)[CH-]S)c1: C, 1477